# Calculated geometry and vibrations of N#C[C@@H]1NC(=O)[C@H]1Cl, C4H3ClN2O (isolated molecules, Å, at the energy minimum)

11
N#C[C@@H]1NC(=O)[C@H]1Cl C4H3ClN2O
N 0.9920 2.7293 0.7561
C 0.5647 1.7946 0.2267
C 0.0272 0.6066 -0.4385
N -1.1854 0.0627 0.1581
C -0.6749 -1.1822 0.4322
O -1.1411 -2.1856 0.8773
C 0.7189 -0.7397 -0.0715
Cl 1.3649 -1.6586 -1.4155
H -0.0317 0.7717 -1.5123
H -2.1027 0.4588 0.2785
H 1.4681 -0.6574 0.7089

Frequencies (harmonic, cm-1): 58, 127, 183, 204, 281, 392, 452, 507, 570, 632, 739, 847, 933, 986, 1026, 1070, 1159, 1186, 1243, 1273, 1376, 1386, 1892, 2295, 3102, 3144, 3630
Zero-point energy: 43.9 kcal/mol
Entropy at 298.15 K (vibrations below 60 cm^-1 counted as 60): 365.0 J/(mol K)
Rotational constants (GHz): 2.407, 1.368, 0.951